# Tautomers, calculated (gas phase, 298.15 K, ±1.4 to 3 kJ/mol)

tautomer A: tautomer B, ΔH (A to B) (kJ/mol), ΔG (A to B) (kJ/mol), B at equilibrium (%)
CCCCC(CCc1ccccc1)=C(O)O: CCCCC(CCc1ccccc1)C(=O)O, -93.9, -94.6, >99
C=C(O)Oc1ccnc(C(C)(C)C)n1: CC(=O)Oc1ccnc(C(C)(C)C)n1, -85.4, -89.6, >99
CN(C)c1cccc(C(O)=NC=C(N)O)c1: CN(C)c1cccc(C(=O)NCC(N)=O)c1, -129.1, -128.0, >99
CN(C)c1cccc(C(=O)NCC(=N)O)c1: CN(C)c1cccc(C(=O)NCC(N)=O)c1, -47.4, -49.4, >99
CN(C)c1cccc(C(=O)NC=C(N)O)c1: CN(C)c1cccc(C(=O)NCC(N)=O)c1, -85.0, -86.2, >99
CN(C)c1cccc(C(O)=NCC(=N)O)c1: CN(C)c1cccc(C(=O)NCC(N)=O)c1, -109.9, -108.7, >99
N=C(O)COC(O)C(=O)C(=O)O: NC(=O)COC(=O)C(O)C(=O)O, -141.4, -136.8, >99
NC(O)=COC(O)C(=O)C(=O)O: NC(=O)COC(=O)C(O)C(=O)O, -177.2, -174.7, >99
N=C(O)COC(=O)C(O)C(=O)O: NC(=O)COC(=O)C(O)C(=O)O, -59.6, -59.9, >99
NC(=O)COC(=O)C(O)=C(O)O: NC(=O)COC(=O)C(O)C(=O)O, -58.1, -56.3, >99
COC(O)=C1CCCC(CN)C1: COC(=O)C1CCCC(CN)C1, -114.4, -118.2, >99
C=C(O)C=COCC(=C)C(=O)OC: C=C(COC=CC(C)=O)C(=O)OC, -53.2, -52.3, >99
C=CC(=CO)c1cccs1: C=CC(C=O)c1cccs1, 4.9, 2.1, 30
N#CCOC=C(O)O: N#CCOCC(=O)O, -104.9, -102.4, >99
N#CC=C(O)C(=O)Oc1ccccc1: N#CCC(=O)C(=O)Oc1ccccc1, 9.5, 6.4, 7
C#CCCSCCC(=C)O: C#CCCSCCC(C)=O, -50.7, -53.7, >99
C#CCCSCC=C(C)O: C#CCCSCCC(C)=O, -46.8, -45.6, >99
CSCNS(=O)(=O)c1cccc(C(=N)O)c1: CSCNS(=O)(=O)c1cccc(C(N)=O)c1, -52.5, -53.5, >99
O=C1CC=C(O)O1: Oc1ccc(O)o1, 65.8, 64.5, <1
O=C1CCC(=O)O1: Oc1ccc(O)o1, 153.6, 151.8, <1